Calculated reaction thermochemistry (gas phase, 298.15 K, ±0.017 to 0.05 eV)

reaction	reaction enthalpy (eV)
c1ncc(NCC2CCSCC3CCCCCC3C2)o1 + ClCl = Clc1ncoc1NCC1CCSCC2CCCCCC2C1 + Cl	-1.217
c1ncc(NCC2CCSCC3CCCCCC3C2)o1 + C = CC1CCSCC2CCCCCC2C1 + CNc1cnco1	0.245
c1ncc(NCC2CCSCC3CCCCCC3C2)o1 + ClCl = ClC(Nc1cnco1)C1CCSCC2CCCCCC2C1 + Cl	-1.439
c1ncc(NCC2CCSCC3CCCCCC3C2)o1 + ClCl = Clc1ncc(NCC2CCSCC3CCCCCC3C2)o1 + Cl	-1.093
c1ncc(NCC2CCSCC3CCCCCC3C2)o1 + OO = O=S1CCC(CNc2cnco2)CC2CCCCCC2C1 + O	-2.254
c1ncc(NCC2CCSCC3CCCCCC3C2)o1 + O[N+](=O)[O-] = O=[N+]([O-])c1ncoc1NCC1CCSCC2CCCCCC2C1 + O	-1.447
c1ncc(NCC2CCSCC3CCCCCC3C2)o1 + O[N+](=O)[O-] = O=[N+]([O-])c1ncc(NCC2CCSCC3CCCCCC3C2)o1 + O	-0.990
c1ncc(NCC2CCSCC3CCCCCC3C2)o1 + ClCl = ClC1C(CNc2cnco2)CCSCC2CCCCCC21 + Cl	-1.353
COC(=O)c1cccc(O)c1C1CC1 + C = COC=O + Cc1cccc(O)c1C1CC1	0.353
COC(=O)c1cccc(O)c1C1CC1 + [H][H] = COC(=O)c1cccc(O)c1C(C)C	-1.435
COC(=O)c1cccc(O)c1C1CC1 + ClCl = COC(=O)c1ccc(Cl)c(O)c1C1CC1 + Cl	-1.204
COC(=O)c1cccc(O)c1C1CC1 + ClCl = O=C(OCCl)c1cccc(O)c1C1CC1 + Cl	-1.235
COC(=O)c1cccc(O)c1C1CC1 + ClCl = COC(=O)c1cccc(O)c1C1(Cl)CC1 + Cl	-1.223
COC(=O)c1cccc(O)c1C1CC1 + O[N+](=O)[O-] = COC(=O)c1ccc([N+](=O)[O-])c(O)c1C1CC1 + O	-1.307
COC(=O)c1cccc(O)c1C1CC1 + O = CO + O=C(O)c1cccc(O)c1C1CC1	0.216
COC(=O)c1cccc(O)c1C1CC1 + O[N+](=O)[O-] = COC(=O)c1c([N+](=O)[O-])ccc(O)c1C1CC1 + O	-1.189
OCc1ncccc1F + O[N+](=O)[O-] = O=[N+]([O-])c1cnc(CO)c(F)c1 + O	-1.148
OCc1ncccc1F + ClCl = OC(Cl)c1ncccc1F + Cl	-1.405
OCc1ncccc1F + ClCl = OCc1ncc(Cl)cc1F + Cl	-1.185
OCc1ncccc1F + ClCl = OCc1nccc(Cl)c1F + Cl	-1.145
OCc1ncccc1F = O=Cc1ncccc1F + [H][H]	0.921
OCc1ncccc1F + C = CO + Cc1ncccc1F	0.256
OCc1ncccc1F + O[N+](=O)[O-] = O=[N+]([O-])c1ccnc(CO)c1F + O	-0.893
ON=C(CC1CCC1)OC(F)(F)F + [H][H] = CCCCCC(=NO)OC(F)(F)F	-1.464
ON=C(CC1CCC1)OC(F)(F)F + C = CCC1CCC1 + ON=COC(F)(F)F	0.356
ON=C(CC1CCC1)OC(F)(F)F + [H][H] = CCC(C)CC(=NO)OC(F)(F)F	-1.529
ON=C(CC1CCC1)OC(F)(F)F + ClCl = ON=C(CC1CCC1Cl)OC(F)(F)F + Cl	-1.398
ON=C(CC1CCC1)OC(F)(F)F + [H][H] = ONC(CC1CCC1)OC(F)(F)F	-0.792
ON=C(CC1CCC1)OC(F)(F)F + ClCl = ON=C(CC1CC(Cl)C1)OC(F)(F)F + Cl	-1.380
ON=C(CC1CCC1)OC(F)(F)F + C = CC(=NO)OC(F)(F)F + CC1CCC1	0.121
CC(=O)c1cccc(C(=O)O)n1 + [H][H] = CC(O)c1cccc(C(=O)O)n1	-0.601
CC(=O)c1cccc(C(=O)O)n1 + O = CC(O)(O)c1cccc(C(=O)O)n1	-0.140
CC(=O)c1cccc(C(=O)O)n1 + C#N = CC(O)(C#N)c1cccc(C(=O)O)n1	-0.324
CC(=O)c1cccc(C(=O)O)n1 + ClCl = CC(=O)c1cc(Cl)cc(C(=O)O)n1 + Cl	-1.212
CC(=O)c1cccc(C(=O)O)n1 = CC(=O)c1ccccn1 + O=C=O	-0.177
CC(=O)c1cccc(C(=O)O)n1 + CN = CNC(=O)c1cccc(C(C)=O)n1 + O	-0.438
CC(=O)c1cccc(C(=O)O)n1 + CN = CN=C(C)c1cccc(C(=O)O)n1 + O	-0.086
O=C(CC1CC1)N=CCl + [H][H] = CCCCC(=O)N=CCl	-1.590
O=C(CC1CC1)N=CCl + [H][H] = CC(C)CC(=O)N=CCl	-1.668
O=C(CC1CC1)N=CCl + ClCl = O=C(CC1CC1Cl)N=CCl + Cl	-1.212
O=C(CC1CC1)N=CCl + ClCl = O=C(N=CCl)C(Cl)C1CC1 + Cl	-1.186
O=C(CC1CC1)N=CCl + C = CCC1CC1 + O=CN=CCl	0.484
O=C(CC1CC1)N=CCl + [H][H] = O=C(CC1CC1)NCCl	-1.459
O=C(CC1CC1)N=CCl + C = CC(=O)N=CCl + CC1CC1	0.118
COP(=O)(OC)OCNC(C)=O + ClCl = COP(=O)(OC)OCNC(=O)CCl + Cl	-1.152
COP(=O)(OC)OCNC(C)=O + O = CO + COP(=O)(O)OCNC(C)=O	0.072
COP(=O)(OC)OCNC(C)=O + O = CC(=O)NCO + COP(=O)(O)OC	0.063
COP(=O)(OC)OCNC(C)=O + O = CC(=O)O + COP(=O)(OC)OCN	0.120
COP(=O)(OC)OCNC(C)=O + C = CC + COP(=O)(OC)OCNC=O	0.476
COP(=O)(OC)OCNC(C)=O + ClCl = COP(=O)(OCCl)OCNC(C)=O + Cl	-1.214
C=CC(=C)F + Cl = C=CC(F)CCl	-0.358
C=CC(=C)F + C = C=C + C=C(C)F	0.283
C=CC(=C)F + O = C=C(F)CCO	-0.296
C=CC(=C)F + BrBr = C=C(F)C(Br)CBr	-1.033
C=CC(=C)F + [H][H] = C=C(F)CC	-1.230
C=CC(=C)F + C=CC=C = C=C(F)C1CC=CCC1	-1.606
C=CC(=C)F + [H][H] = C=CC(C)F	-1.129
C=CC(=C)F + C=CC=C = C=CC1(F)CC=CCC1	-1.658
COC1C(Br)C1(N)Cl = COC1=C(N)C1Br + Cl	1.181
COC1C(Br)C1(N)Cl + Cl = COC1C(Cl)C1(N)Cl + Br	0.086
COC1C(Br)C1(N)Cl + ClCl = COC1(Cl)C(Br)C1(N)Cl + Cl	-1.183
COC1C(Br)C1(N)Cl + [H][H] = COCC(Br)C(N)Cl	-1.858
COC1C(Br)C1(N)Cl + [H][H] = COC(CBr)C(N)Cl	-1.739
COC1C(Br)C1(N)Cl + O = COC1C(Br)C1(N)O + Cl	0.030
COC1C(Br)C1(N)Cl = COC1=CC1(N)Cl + Br	1.278
COC1C(Br)C1(N)Cl + ClCl = NC1(Cl)C(Br)C1OCCl + Cl	-1.332
COC(=O)CS(C)=O + C = CCS(C)=O + COC=O	0.283
COC(=O)CS(C)=O + C = COC(C)=O + CS(C)=O	0.010
COC(=O)CS(C)=O + ClCl = COC(=O)C(Cl)S(C)=O + Cl	-1.042
COC(=O)CS(C)=O + O = CO + CS(=O)CC(=O)O	0.121
COC(=O)CS(C)=O + ClCl = COC(=O)CS(=O)CCl + Cl	-1.110
C#CCC=NCC#C + C = C#CC + C#CCC=NC	0.006
C#CCC=NCC#C + ClCl = C#CCC=NC(Cl)C#C + Cl	-1.231
C#CCC=NCC#C + C = C#C + C#CCC=NCC	0.153
C#CCC=NCC#C + [H][H] = C#CCC=NCC=C	-1.840
C#CCC=NCC#C + [H][H] = C#CCN=CCC=C	-1.774
C#CCC=NCC#C + ClCl = C#CCN=CC(Cl)C#C + Cl	-1.087
C#CCC=NCC#C + [H][H] = C#CCCNCC#C	-1.025
CSCC(=O)c1cccc(C#N)c1 + C = CC(=O)c1cccc(C#N)c1 + CSC	0.117
CSCC(=O)c1cccc(C#N)c1 + ClCl = CSC(Cl)C(=O)c1cccc(C#N)c1 + Cl	-1.095
CSCC(=O)c1cccc(C#N)c1 + C = C#N + CSCC(=O)c1cccc(C)c1	0.342
CSCC(=O)c1cccc(C#N)c1 + CN = CN=C(CSC)c1cccc(C#N)c1 + O	-0.015
CSCC(=O)c1cccc(C#N)c1 + O = CSCC(O)(O)c1cccc(C#N)c1	-0.289
CSCC(=O)c1cccc(C#N)c1 + [H][H] = CSCC(O)c1cccc(C#N)c1	-0.659
CSCC(=O)c1cccc(C#N)c1 + ClCl = CSCC(=O)c1cc(C#N)ccc1Cl + Cl	-1.085
CSCC(=O)c1cccc(C#N)c1 + OO = CS(=O)CC(=O)c1cccc(C#N)c1 + O	-2.234